Calculated reaction thermochemistry (isolated molecules, 298.15 K, ±0.03 eV):

reaction: type; heat of reaction (eV); ΔG (eV)
COc1ccc(C(C)CCl)cn1 + hydrogen chloride (Cl) -> COc1ccc(C(C)C)cn1 + chlorine (ClCl): reverse of the chlorination of a saturated carbon; 1.242; 1.221
COc1ccc(C(C)C)c(Cl)n1 + hydrogen chloride (Cl) -> COc1ccc(C(C)C)cn1 + chlorine (ClCl): reverse of the chlorination of the aromatic ring; 1.331; 1.298
ethane (CC) + CCc1ccc(OC)nc1 -> COc1ccc(C(C)C)cn1 + methane (C): reverse of the exchange of groups with methane; -0.173; -0.119
COc1ccc(C(C)(C)Cl)cn1 + hydrogen chloride (Cl) -> COc1ccc(C(C)C)cn1 + chlorine (ClCl): reverse of the chlorination of a saturated carbon; 1.355; 1.303
COc1cc([N+](=O)[O-])c(C(C)C)cn1 + water (O) -> COc1ccc(C(C)C)cn1 + nitric acid (O[N+](=O)[O-]): reverse of the nitration of the aromatic ring with nitric acid; 1.103; 1.043
COc1ncc(C(C)C)cc1[N+](=O)[O-] + water (O) -> COc1ccc(C(C)C)cn1 + nitric acid (O[N+](=O)[O-]): reverse of the nitration of the aromatic ring with nitric acid; 1.057; 1.000
COc1ncc(C(C)C)cc1Cl + hydrogen chloride (Cl) -> COc1ccc(C(C)C)cn1 + chlorine (ClCl): reverse of the chlorination of the aromatic ring; 1.190; 1.167
COc1ccc(C(C)C)nc1[N+](=O)[O-] + water (O) -> COc1ccc(C(C)C)nc1 + nitric acid (O[N+](=O)[O-]): reverse of the nitration of the aromatic ring with nitric acid; 1.118; 1.073
COc1cnc(C(C)C)c(Cl)c1 + hydrogen chloride (Cl) -> COc1ccc(C(C)C)nc1 + chlorine (ClCl): reverse of the chlorination of the aromatic ring; 1.233; 1.208
COc1ccc(C(C)CCl)nc1 + hydrogen chloride (Cl) -> COc1ccc(C(C)C)nc1 + chlorine (ClCl): reverse of the chlorination of a saturated carbon; 1.280; 1.251
COc1ccc(C(C)C)nc1Cl + hydrogen chloride (Cl) -> COc1ccc(C(C)C)nc1 + chlorine (ClCl): reverse of the chlorination of the aromatic ring; 1.302; 1.274
propane (CCC) + COc1ccc(C)nc1 -> COc1ccc(C(C)C)nc1 + methane (C): reverse of the exchange of groups with methane; -0.196; -0.090
COc1cnc(C(C)C)cc1[N+](=O)[O-] + water (O) -> COc1ccc(C(C)C)nc1 + nitric acid (O[N+](=O)[O-]): reverse of the nitration of the aromatic ring with nitric acid; 1.022; 0.968
COc1ccc(C(C)(C)Cl)nc1 + hydrogen chloride (Cl) -> COc1ccc(C(C)C)nc1 + chlorine (ClCl): reverse of the chlorination of a saturated carbon; 1.363; 1.314
COc1ccc(C(N)=O)nc1[N+](=O)[O-] + water (O) -> COc1ccc(C(N)=O)nc1 + nitric acid (O[N+](=O)[O-]): reverse of the nitration of the aromatic ring with nitric acid; 1.045; 0.997
COc1cnc(C(N)=O)cc1[N+](=O)[O-] + water (O) -> COc1ccc(C(N)=O)nc1 + nitric acid (O[N+](=O)[O-]): reverse of the nitration of the aromatic ring with nitric acid; 0.939; 0.889
NC(=O)c1ccc(OCCl)cn1 + hydrogen chloride (Cl) -> COc1ccc(C(N)=O)nc1 + chlorine (ClCl): reverse of the chlorination of a saturated carbon; 1.272; 1.239
COc1cnc(C(N)=O)cc1Cl + hydrogen chloride (Cl) -> COc1ccc(C(N)=O)nc1 + chlorine (ClCl): reverse of the chlorination of the aromatic ring; 1.170; 1.147
COc1ccc(C)nc1 + formamide (NC=O) -> COc1ccc(C(N)=O)nc1 + methane (C): reverse of the exchange of groups with methane; -0.532; -0.397
COc1cnc(C(N)=O)c(Cl)c1 + hydrogen chloride (Cl) -> COc1ccc(C(N)=O)nc1 + chlorine (ClCl): reverse of the chlorination of the aromatic ring; 0.991; 0.969
COc1ccc(C(=O)O)nc1 + ammonia (N) -> COc1ccc(C(N)=O)nc1 + water (O): reverse of the hydrolysis of the C(=O)-N bond; -0.142; -0.163